# Computed reaction thermochemistry (isolated molecules, 298.15 K, ±0.04 eV)

reaction: type, heat of reaction (eV)
- C#C (acetylene) + Cc1nnsc1NN = C#Cc1nnsc1NN + C (methane): reverse of the exchange of groups with methane, -0.301
- C#Cc1noc(NCC(Cl)(C2CCCS2)S(N)(=O)=O)n1 + Cl (hydrogen chloride) = C#Cc1noc(NCC(C2CCCS2)S(N)(=O)=O)n1 + ClCl (chlorine): reverse of the chlorination of a saturated carbon, 1.051
- C=Cc1nsc(S(N)(=O)=O)c1C(S)Nc1nnsn1 = C#Cc1nsc(S(N)(=O)=O)c1C(S)Nc1nnsn1 + [H][H] (hydrogen): reverse of the hydrogenation of the C#C bond to C=C, 1.774
- C=Cc1oc(F)nc1O = C#Cc1oc(F)nc1O + [H][H] (hydrogen): reverse of the hydrogenation of the C#C bond to C=C, 1.946
- C#Cc1oc(OCC)c(C#N)c1C(N)S(C)=O + O (water) = C#Cc1oc(OCC)c(C#N)c1C(N)SC + OO (hydrogen peroxide): reverse of the oxidation of the sulfur atom with hydrogen peroxide, 2.305